Conformers, computed (gas phase, atoms numbered as in the SMILES, hydrogens last, from a machine-learned potential, ±0.4 kJ/mol)

CC(C)(C)[C@@H]1CCN1:

conformer  shape             ΔE (kJ/mol)
1          C1-C2-C5-C6 -70°  0.0
2          C1-C2-C5-C6 171°  7.5

O=C(Nc1cnccc1C(F)(F)F)C1CCCCCC1:

conformer  shape                                                                      ΔE (kJ/mol)
1          O1-C2-N3-C4 -6°; C2-N3-C4-C5 23°; C8-C9-C10-F11 -118°; O1-C2-C14-C15 96°   0.0
2          O1-C2-N3-C4 6°; C2-N3-C4-C5 -27°; C8-C9-C10-F11 118°; O1-C2-C14-C15 45°    0.1
3          O1-C2-N3-C4 4°; C2-N3-C4-C5 -27°; C8-C9-C10-F11 -125°; O1-C2-C14-C15 -74°  1.3
4          O1-C2-N3-C4 5°; C2-N3-C4-C5 -25°; C8-C9-C10-F11 -4°; O1-C2-C14-C15 143°    1.6

Cc1ccc([C@@H](O)/C=C/c2cccs2)cc1:

conformer  shape                                                                        ΔE (kJ/mol)
1          C4-C5-C6-O7 160°; C5-C6-O7-H23 171°; C5-C6-C8-C9 122°; C8-C9-C10-C11 -178°   0.0
2          C4-C5-C6-O7 134°; C5-C6-O7-H23 -56°; C5-C6-C8-C9 11°; C8-C9-C10-C11 177°     1.2
3          C4-C5-C6-O7 164°; C5-C6-O7-H23 172°; C5-C6-C8-C9 121°; C8-C9-C10-C11 5°      4.2
4          C4-C5-C6-O7 -38°; C5-C6-O7-H23 178°; C5-C6-C8-C9 -108°; C8-C9-C10-C11 -177°  4.6
5          C4-C5-C6-O7 -32°; C5-C6-O7-H23 162°; C5-C6-C8-C9 -5°; C8-C9-C10-C11 179°     6.3

C#C[C@@H](C(=O)OC)c1ccccc1:

conformer  shape                                                  ΔE (kJ/mol)
1          C2-C3-C4-O5 -134°; C3-C4-O6-C7 176°; C2-C3-C8-C9 -23°  0.0
2          C2-C3-C4-O5 33°; C3-C4-O6-C7 -175°; C2-C3-C8-C9 -44°   0.9
3          C2-C3-C4-O5 77°; C3-C4-O6-C7 178°; C2-C3-C8-C9 139°    3.1
4          C2-C3-C4-O5 -115°; C3-C4-O6-C7 5°; C2-C3-C8-C9 8°      30.8

C[S@@](=O)CC(=O)OCC#N:

conformer  shape                                                                  ΔE (kJ/mol)
1          C1-S2-C4-C5 -72°; S2-C4-C5-O6 81°; C4-C5-O7-C8 173°; C5-O7-C8-C9 79°   0.0
2          C1-S2-C4-C5 -73°; S2-C4-C5-O6 80°; C4-C5-O7-C8 172°; C5-O7-C8-C9 174°  2.0
3          C1-S2-C4-C5 67°; S2-C4-C5-O6 -95°; C4-C5-O7-C8 -175°; C5-O7-C8-C9 74°  3.3
4          C1-S2-C4-C5 -51°; S2-C4-C5-O6 96°; C4-C5-O7-C8 173°; C5-O7-C8-C9 -70°  4.1
5          C1-S2-C4-C5 71°; S2-C4-C5-O6 -7°; C4-C5-O7-C8 178°; C5-O7-C8-C9 -74°   6.1

CC[C@@H](N(C)C)S(=O)(=O)[C@@](O)(O/N=C/c1nnsn1)C(F)(F)F:

conformer  shape                                                                                                                          ΔE (kJ/mol)
1          C1-C2-C3-N4 68°; C2-C3-N4-C5 -103°; C2-C3-S7-O8 63°; C3-S7-C10-O11 -139°; S7-C10-O11-H36 27°; hydrogen bond O11-H···O8 1.93 Å  0.0
2          C1-C2-C3-N4 161°; C2-C3-N4-C5 -93°; C2-C3-S7-O8 65°; C3-S7-C10-O11 -139°; S7-C10-O11-H36 27°; hydrogen bond O11-H···O8 1.93 Å  3.7
3          C1-C2-C3-N4 165°; C2-C3-N4-C5 -78°; C2-C3-S7-O8 82°; C3-S7-C10-O11 -25°; S7-C10-O11-H36 57°; hydrogen bond O11-H···N4 1.74 Å   7.6
4          C1-C2-C3-N4 156°; C2-C3-N4-C5 40°; C2-C3-S7-O8 62°; C3-S7-C10-O11 59°; S7-C10-O11-H36 -38°; hydrogen bond O11-H···N4 1.77 Å    7.8
5          C1-C2-C3-N4 68°; C2-C3-N4-C5 -96°; C2-C3-S7-O8 63°; C3-S7-C10-O11 46°; S7-C10-O11-H36 -17°; hydrogen bond O11-H···N4 1.71 Å    8.6